**Calculated enthalpies of homolysis of CC1CCCCNC1 (gas phase, 298.15 K, from a machine-learned potential, ±1.9 kJ/mol)**

bond  radicals formed       enthalpy of homolysis (kJ/mol)
C-H   [CH2]C1CCCCNC1 + [H]  426
C-H   CC1[CH]CCCNC1 + [H]   404
C-H   CC1C[CH]CCNC1 + [H]   403
C-H   CC1CC[CH]CNC1 + [H]   402
C-H   C[C]1CCCCNC1 + [H]    396
N-H   CC1CCCC[N]C1 + [H]    395
C-H   CC1[CH]NCCCC1 + [H]   376
C-H   CC1CCC[CH]NC1 + [H]   375
C-C   [CH3] + [CH]1CCCCNC1  362